**Conformers, computed (gas phase, atoms numbered as in the SMILES, hydrogens last, from a machine-learned potential, ±0.4 kJ/mol)**

**O=C[C@H]1CN(C=O)CCO1**

conformer: shape, ΔE (kJ/mol)
1: O1-C2-C3-C4 38°; C4-N5-C6-O7 -178°, 0.00
2: O1-C2-C3-C4 29°; C4-N5-C6-O7 174°, 2.62
3: O1-C2-C3-C4 35°; C4-N5-C6-O7 1°, 2.86
4: O1-C2-C3-C4 -125°; C4-N5-C6-O7 -5°, 6.94

19
O=C[C@H]1CN(C=O)CCO1 conformer 1, 0.00 kJ/mol
O 1.4059 2.3325 2.1053
C 1.8095 1.6367 1.2077
C 1.0105 0.4834 0.6465
C -0.4765 0.8013 0.5756
N -1.1503 -0.2822 -0.1017
C -2.1905 -0.9600 0.4446
O -2.7617 -1.8971 -0.0740
C -0.5967 -0.6572 -1.3876
C 0.8894 -0.9129 -1.2279
O 1.5366 0.2065 -0.6341
H 2.7941 1.7924 0.7373
H 1.1574 -0.3860 1.3051
H -0.6125 1.7352 0.0235
H -0.8841 0.9281 1.5763
H -2.4708 -0.5630 1.4317
H -0.7562 0.1530 -2.1034
H -1.1186 -1.5476 -1.7301
H 1.3667 -1.0649 -2.1924
H 1.0477 -1.7981 -0.6025

19
O=C[C@H]1CN(C=O)CCO1 conformer 2, 2.62 kJ/mol
O 1.9254 1.8176 -0.5454
C 1.4344 0.9528 -1.2262
C 1.2008 -0.4693 -0.7359
C 0.9586 -0.5207 0.7663
N -0.3659 -0.0247 1.0585
C -0.5846 1.0937 1.7989
O -1.6711 1.6056 1.9742
C -1.4361 -0.6425 0.3026
C -1.1166 -0.5159 -1.1728
O 0.1586 -1.0814 -1.4716
H 1.1475 1.1316 -2.2775
H 2.1040 -1.0343 -0.9809
H 1.0522 -1.5537 1.1074
H 1.6968 0.0951 1.2767
H 0.3423 1.4892 2.2378
H -2.3627 -0.1309 0.5518
H -1.5137 -1.6967 0.5782
H -1.8332 -1.0576 -1.7846
H -1.1366 0.5422 -1.4575

19
O=C[C@H]1CN(C=O)CCO1 conformer 3, 2.86 kJ/mol
O -1.3423 1.4088 2.8377
C -1.6474 1.3724 1.6732
C -0.7049 0.9016 0.5897
C 0.2004 -0.2244 1.0608
N 0.9476 -0.7200 -0.0766
C 2.3038 -0.7632 -0.0634
O 3.0055 -0.4320 0.8688
C 0.1625 -1.0684 -1.2397
C -0.7289 0.1034 -1.6100
O -1.5166 0.4983 -0.4990
H -2.6412 1.6878 1.3144
H -0.0819 1.7561 0.2864
H -0.4091 -1.0265 1.4842
H 0.9026 0.1240 1.8125
H 2.7139 -1.1425 -1.0119
H -0.4598 -1.9401 -1.0216
H 0.8324 -1.3149 -2.0630
H -1.4235 -0.1676 -2.4014
H -0.1131 0.9473 -1.9411

19
O=C[C@H]1CN(C=O)CCO1 conformer 4, 6.94 kJ/mol
O -0.1661 -1.5397 2.1885
C 0.3475 -1.7415 1.1189
C 1.2186 -0.7438 0.3743
C 0.6675 -0.5083 -1.0317
N -0.5163 0.3179 -0.9386
C -1.7401 -0.1944 -1.2242
O -1.9413 -1.3110 -1.6579
C -0.3282 1.5650 -0.2252
C 0.2374 1.2711 1.1533
O 1.4126 0.4692 1.0611
H 0.2171 -2.7042 0.5908
H 2.2061 -1.2064 0.2893
H 1.4225 0.0092 -1.6251
H 0.3954 -1.4402 -1.5230
H -2.5485 0.5262 -1.0332
H -1.2854 2.0789 -0.1430
H 0.3619 2.1972 -0.7884
H 0.5489 2.1884 1.6472
H -0.5096 0.7666 1.7669

**O=C[C@H]1CN(CO)CCO1**

1: O1-C2-C3-C4 39°; C4-N5-C6-O7 66°; N5-C6-O7-H17 -81°; C2 on C3 equatorial; C6 on N5 equatorial, 0.00
2: O1-C2-C3-C4 41°; C4-N5-C6-O7 -167°; N5-C6-O7-H17 55°; C2 on C3 equatorial; C6 on N5 equatorial, 0.20
3: O1-C2-C3-C4 46°; C4-N5-C6-O7 -69°; N5-C6-O7-H17 -54°; C2 on C3 equatorial; C6 on N5 equatorial, 1.59
4: O1-C2-C3-C4 41°; C4-N5-C6-O7 168°; N5-C6-O7-H17 -57°; C2 on C3 axial; C6 on N5 equatorial, 3.72
5: O1-C2-C3-C4 -132°; C4-N5-C6-O7 -59°; N5-C6-O7-H17 -76°; C2 on C3 axial; C6 on N5 equatorial, 7.96

**O=C[C@H]1CN(F)CCO1**

1: O1-C2-C3-C4 42°; C2 on C3 equatorial; F6 on N5 equatorial, 0.00
2: O1-C2-C3-C4 41°; C2 on C3 equatorial; F6 on N5 axial, 3.25
3: O1-C2-C3-C4 -120°; C2 on C3 equatorial; F6 on N5 equatorial, 9.87
4: O1-C2-C3-C4 -135°; C2 on C3 axial; F6 on N5 axial, 10.71
5: O1-C2-C3-C4 -117°; C2 on C3 equatorial; F6 on N5 axial, 13.17

17
O=C[C@H]1CN(F)CCO1 conformer 1, 0.00 kJ/mol
O -0.9932 3.0427 -0.6991
C -0.5236 2.0709 -1.2332
C 0.1683 0.9636 -0.4698
C -0.5857 0.6147 0.8043
N 0.1637 -0.4567 1.4408
F -0.6404 -0.8420 2.5616
C 0.1716 -1.6261 0.5750
C 0.9018 -1.2317 -0.6970
O 0.2542 -0.1457 -1.3382
H -0.5586 1.9224 -2.3249
H 1.1762 1.3121 -0.2042
H -1.6041 0.2953 0.5589
H -0.6201 1.4755 1.4659
H -0.8487 -1.9475 0.3433
H 0.7026 -2.4284 1.0827
H 1.9362 -0.9610 -0.4638
H 0.8997 -2.0581 -1.4022

17
O=C[C@H]1CN(F)CCO1 conformer 2, 3.25 kJ/mol
O -0.1263 0.6861 3.1949
C 0.5729 0.1538 2.3699
C 0.0802 -0.2242 0.9943
C -0.8073 0.8580 0.3973
N -1.1817 0.5879 -0.9884
F -1.9714 -0.6182 -0.9074
C -0.0153 0.1937 -1.7780
C 0.8386 -0.8665 -1.1092
O 1.2232 -0.4445 0.1914
H 1.6284 -0.0993 2.5676
H -0.4955 -1.1548 1.0881
H -0.2693 1.8072 0.3740
H -1.7134 0.9871 0.9816
H 0.5605 1.1104 -1.9113
H -0.3721 -0.1380 -2.7507
H 0.2923 -1.8115 -1.0439
H 1.7563 -1.0273 -1.6700

17
O=C[C@H]1CN(F)CCO1 conformer 3, 9.87 kJ/mol
O -2.0761 2.3063 0.9059
C -0.9135 2.2049 0.6237
C -0.3035 1.0358 -0.1120
C 0.7639 0.3868 0.7697
N 1.3413 -0.6945 -0.0111
F 2.2320 -1.3541 0.8980
C 0.3150 -1.6818 -0.3093
C -0.7318 -0.9829 -1.1594
O -1.2961 0.1157 -0.4650
H -0.1802 2.9866 0.8979
H 0.1913 1.4381 -1.0094
H 0.3033 0.0111 1.6898
H 1.5523 1.0965 1.0134
H -0.1388 -2.0648 0.6098
H 0.7742 -2.4984 -0.8620
H -0.2835 -0.6430 -2.0983
H -1.5498 -1.6622 -1.3816

17
O=C[C@H]1CN(F)CCO1 conformer 4, 10.71 kJ/mol
O 0.1684 -2.1718 1.5307
C -0.7282 -1.4443 1.1956
C -0.8653 -0.8288 -0.1880
C -1.2244 0.6557 -0.1367
N -0.1028 1.5206 0.2105
F 0.2321 1.1101 1.5556
C 1.0808 1.1708 -0.5772
C 1.3863 -0.3142 -0.5821
O 0.2476 -1.0555 -1.0137
H -1.5604 -1.2014 1.8828
H -1.7074 -1.3543 -0.6506
H -2.0299 0.8521 0.5689
H -1.5450 0.9809 -1.1262
H 1.9175 1.7486 -0.1907
H 0.8542 1.5175 -1.5866
H 2.1753 -0.5340 -1.2969
H 1.7013 -0.6520 0.4044

**O=C[C@H]1CN(c2ccccc2)CCO1**

1: O1-C2-C3-C4 41°; C4-N5-C6-C7 -174°, 0.00
2: O1-C2-C3-C4 41°; C4-N5-C6-C7 59°, 2.24
3: O1-C2-C3-C4 53°; C4-N5-C6-C7 4°, 7.24
4: O1-C2-C3-C4 -132°; C4-N5-C6-C7 -7°, 7.79

**O=CN1CCO[C@H](C(=O)O)C1**

1: O1-C2-N3-C4 2°; O6-C7-C8-O9 -172°; C7-C8-O10-H18 -2°; hydrogen bond O10-H···O6 1.92 Å, 0.00
2: O1-C2-N3-C4 -5°; O6-C7-C8-O9 -160°; C7-C8-O10-H18 178°, 5.00
3: O1-C2-N3-C4 173°; O6-C7-C8-O9 -11°; C7-C8-O10-H18 177°, 5.52
4: O1-C2-N3-C4 -175°; O6-C7-C8-O9 -124°; C7-C8-O10-H18 180°, 9.87

**O=CN1CCO[C@H](C2CC2)C1**

1: O1-C2-N3-C4 1°; O6-C7-C8-C9 84°, 0.00
2: O1-C2-N3-C4 -178°; O6-C7-C8-C9 -76°, 8.22
3: O1-C2-N3-C4 -7°; O6-C7-C8-C9 -43°, 22.20
4: O1-C2-N3-C4 3°; O6-C7-C8-C9 149°, 23.02